Bonds broken and formed (computed, gas phase, 298.15 K, bond dissociation enthalpies in kcal/mol, ±0.5 kcal/mol)

CC(C)C=CCC(C)C + C → CC=CC(C)C + CC(C)C
Broken: C-C in CC(C)C=CCC(C)C 101.1, C-H in C 104.7
Formed: C-C in CC=CC(C)C 101.3, C-H in CC(C)C 101.8
ΔH = 205.8 - 203.1 = 2.7 kcal/mol

CC(=O)C1CCN(S)C(=O)C1 + Br → CC(=O)C1CCN(Br)C(=O)C1 + S
Broken: N-S in CC(=O)C1CCN(S)C(=O)C1 68.5, Br-H in Br 87.2
Formed: N-Br in CC(=O)C1CCN(Br)C(=O)C1 53.4, S-H in S 90.9
ΔH = 155.7 - 144.3 = 11.4 kcal/mol

c1ccc(CC2CCNC2)cc1 + Cl → ClC1CCNC1 + Cc1ccccc1
Broken: C-C in c1ccc(CC2CCNC2)cc1 75.3, Cl-H in Cl 103.0
Formed: C-Cl in ClC1CCNC1 82.8, C-H in Cc1ccccc1 89.5
ΔH = 178.3 - 172.3 = 6.0 kcal/mol